Acidities of CP(C)NC(=S)NCO (computed, isolated molecules, 298.15 K, from a machine-learned potential, ±2 kJ/mol):

ion formed: atom | deprotonation enthalpy (kJ/mol)
CP(C)[N-]C(=S)NCO: N | 1413.2
CP(C)NC(=S)[N-]CO: N | 1416.2
CP(C)NC(=S)NC[O-]: O | 1452.6